Tautomeric equilibria, computed (gas phase, 298.15 K, ±1.5 kJ/mol)

tautomer A: tautomer B, ΔH (A to B) (kJ/mol), ΔG (A to B) (kJ/mol)
- OC(=C1CO1)C(F)(F)F: O=C(C1CO1)C(F)(F)F, -59.5, -59.0
- OC(=C1CO1)C1CO1: O=C(C1CO1)C1CO1, -76.2, -76.5
- O=[N+]([O-])C(O)=C1CO1: O=C(C1CO1)[N+](=O)[O-], -62.5, -64.6
- OCC=C(O)C1CO1: O=C(CCO)C1CO1, -42.4, -41.2
- OCCC(O)=C1CO1: O=C(CCO)C1CO1, -92.8, -89.8
- OC(F)=C1CO1: O=C(F)C1CO1, -155.2, -152.7
- OC(OC(F)(F)F)=C1CO1: O=C(OC(F)(F)F)C1CO1, -141.3, -139.4